Electron affinities of radicals (calculated, gas phase, 298.15 K, ±0.02 eV):

radical: anion | electron affinity (eV)
- CC(C)CC(O)[CH]C#N: CC(C)CC(O)[CH-]C#N | 1.976
- CC(C)CC([O])CC#N: CC(C)CC([O-])CC#N | 2.702